## Calculated reaction energies (gas phase, 298.15 K, ±3 kJ/mol)

| reaction | type | heat of reaction (kJ/mol) |
| --- | --- | --- |
| N#Cc1ccc([N+](=O)[O-])[nH]1 + ClCl = N#Cc1[nH]c([N+](=O)[O-])cc1Cl + Cl | chlorination of the aromatic ring | -103 |
| N#Cc1ccc([N+](=O)[O-])[nH]1 + O[N+](=O)[O-] = N#Cc1cc([N+](=O)[O-])c([N+](=O)[O-])[nH]1 + O | nitration of the aromatic ring with nitric acid | -69 |
| N#Cc1ccc([N+](=O)[O-])[nH]1 + O = NC(=O)c1ccc([N+](=O)[O-])[nH]1 | addition of water to the C≡N bond | -97 |
| N#Cc1ccc([N+](=O)[O-])[nH]1 + 3 [H][H] = N#Cc1ccc(N)[nH]1 + 2 O | reduction of the nitro group with hydrogen | -463 |
| N#Cc1ccc([N+](=O)[O-])[nH]1 + ClCl = N#Cc1cc(Cl)c([N+](=O)[O-])[nH]1 + Cl | chlorination of the aromatic ring | -95 |
| N#Cc1ccc([N+](=O)[O-])[nH]1 + O[N+](=O)[O-] = N#Cc1[nH]c([N+](=O)[O-])cc1[N+](=O)[O-] + O | nitration of the aromatic ring with nitric acid | -92 |
| N#Cc1ccc([N+](=O)[O-])[nH]1 + C = C#N + Cc1ccc([N+](=O)[O-])[nH]1 | exchange of groups with methane | 16 |
| NC(=O)c1ccc(C(=O)O)[nH]1 + O[N+](=O)[O-] = NC(=O)c1[nH]c(C(=O)O)cc1[N+](=O)[O-] + O | nitration of the aromatic ring with nitric acid | -122 |
| NC(=O)c1ccc(C(=O)O)[nH]1 = NC(=O)c1ccc[nH]1 + O=C=O | loss of carbon dioxide | -10 |
| NC(=O)c1ccc(C(=O)O)[nH]1 + O[N+](=O)[O-] = NC(=O)c1cc([N+](=O)[O-])c(C(=O)O)[nH]1 + O | nitration of the aromatic ring with nitric acid | -112 |
| NC(=O)c1ccc(C(=O)O)[nH]1 + CN = CNC(=O)c1ccc(C(N)=O)[nH]1 + O | condensation of the acid with methylamine | -28 |
| NC(=O)c1ccc(C(=O)O)[nH]1 + CO = COC(=O)c1ccc(C(N)=O)[nH]1 + O | esterification with methanol | -21 |
| NC(=O)c1ccc(C(=O)O)[nH]1 + ClCl = NC(=O)c1cc(Cl)c(C(=O)O)[nH]1 + Cl | chlorination of the aromatic ring | -104 |
| NC(=O)c1ccc(C(=O)O)[nH]1 + C = Cc1ccc(C(=O)O)[nH]1 + NC=O | exchange of groups with methane | 40 |
| NC(=O)c1ccc(C(=O)O)[nH]1 + C = Cc1ccc(C(N)=O)[nH]1 + O=CO | exchange of groups with methane | 43 |